Isomers, calculated (isolated molecules, 298.15 K)

C7H5N3O2 (±2 kJ/mol):

isomer                        ΔH relative to the lowest isomer listed (kJ/mol)
O=[N+]([O-])c1ccc2nc[nH]c2c1  167
COC(=O)c1cnc(C#N)nc1          0

C12H9F3S (±3 kJ/mol):

isomer                      ΔH relative to the lowest isomer listed (kJ/mol)
FC(F)(F)c1ccc(Cc2ccccc2)s1  11
FC(F)(F)c1cscc1Cc1ccccc1    0

C9H17NO2S (±1 kJ/mol):

isomer                            ΔH relative to the lowest isomer listed (kJ/mol)
C[C@@H](CO)/C(=N/O)[C@H]1CCCSC1   2
C[C@@H](CO)/C(=N/O)[C@@H]1CCCSC1  6
C[C@@H](CO)/C(=N\O)[C@@H]1CCCSC1  0
C[C@@H](CO)/C(=N\O)[C@H]1CCCSC1   0

C12H15FN2O (±1.1 kJ/mol):

isomer                              ΔH relative to the lowest isomer listed (kJ/mol)
CN(C)/C(=N\O)[C@@H]1CCc2cccc(F)c21  12
CN(C)/C(=N/O)[C@@H]1CCc2cccc(F)c21  0

C7H14O3S (±0.9 kJ/mol):

isomer                             ΔH relative to the lowest isomer listed (kJ/mol)
C=CCC[C@@H](O)[C@@H](O)[S@](C)=O   13
C=CCC[C@@H](O)[C@@H](O)[S@@](C)=O  5
C=CCC[C@@H](O)[C@H](O)[S@](C)=O    0
C=CCC[C@@H](O)[C@H](O)[S@@](C)=O   6

C16H23FN2O3S2 (±1.4 kJ/mol):

isomer                                                          ΔH relative to the lowest isomer listed (kJ/mol)
O=CC[C@@H](C1CCCC1)[C@H]1CC[C@@H](F)[C@@H](S(=O)(=O)c2ncns2)C1  7
O=CC[C@@H](C1CCCC1)[C@@H]1CC[C@@H](F)[C@H](S(=O)(=O)c2ncns2)C1  0
O=CC[C@@H](C1CCCC1)[C@@H]1CC[C@H](F)[C@@H](S(=O)(=O)c2ncns2)C1  6